Molecules relaxed and distorted, calculated positions (Å). Atoms in the order of the SMILES, hydrogens last

S[C@@H]1N[C@H]1c1ccco1

Relaxed:
atom	x (Å)	y (Å)	z (Å)
S1	2.284	0.090	2.638
C2	1.511	0.457	1.079
N3	0.601	1.594	0.950
C4	0.041	0.241	1.003
C5	-0.593	-0.224	-0.235
C6	-0.810	0.357	-1.440
C7	-1.456	-0.635	-2.247
C8	-1.581	-1.734	-1.465
O9	-1.057	-1.504	-0.230
H10	3.234	1.029	2.560
H11	2.102	0.259	0.198
H12	0.491	2.034	1.857
H13	-0.437	-0.077	1.922
H14	-0.545	1.364	-1.704
H15	-1.788	-0.538	-3.265
H16	-1.999	-2.710	-1.622

1150 meV higher:
atom	x (Å)	y (Å)	z (Å)
S1	2.284	0.090	2.638
C2	1.393	0.496	1.256
N3	0.601	1.594	0.950
C4	0.041	0.241	1.003
C5	-0.593	-0.224	-0.235
C6	-0.810	0.357	-1.440
C7	-1.456	-0.635	-2.247
C8	-1.581	-1.734	-1.465
O9	-1.057	-1.504	-0.230
H10	3.234	1.029	2.560
H11	2.102	0.259	0.198
H12	0.491	2.034	1.857
H13	-0.437	-0.077	1.922
H14	-0.545	1.364	-1.704
H15	-1.788	-0.538	-3.265
H16	-1.999	-2.710	-1.622

COc1ccc(/C=N/CCC(C)=O)cc1

155 meV higher:
atom	x (Å)	y (Å)	z (Å)
C1	-2.491	2.773	4.158
O2	-2.206	1.409	3.909
C3	-1.813	1.083	2.653
C4	-1.691	1.990	1.605
C5	-1.274	1.532	0.355
C6	-0.978	0.193	0.138
C7	-0.531	-0.243	-1.188
N8	-0.196	-1.445	-1.436
C9	0.257	-1.731	-2.785
C10	1.725	-2.115	-2.747
C11	2.633	-0.936	-2.458
C12	3.997	-1.261	-1.913
O13	2.280	0.205	-2.665
C14	-1.108	-0.709	1.204
C15	-1.520	-0.271	2.443
H16	-3.402	3.157	3.480
H17	-2.769	2.833	5.205
H18	-1.615	3.398	3.977
H19	-1.911	3.038	1.743
H20	-1.176	2.238	-0.459
H21	-0.488	0.531	-1.961
H22	0.116	-0.879	-3.458
H23	-0.322	-2.575	-3.164
H24	2.042	-2.528	-3.709
H25	1.893	-2.893	-2.000
H26	4.632	-0.381	-1.938
H27	4.452	-2.077	-2.475
H28	3.887	-1.602	-0.882
H29	-0.879	-1.750	1.033
H30	-1.626	-0.953	3.275

Relaxed:
atom	x (Å)	y (Å)	z (Å)
C1	-2.491	2.773	4.158
O2	-2.206	1.409	3.909
C3	-1.813	1.083	2.653
C4	-1.691	1.990	1.605
C5	-1.274	1.532	0.355
C6	-0.978	0.193	0.138
C7	-0.531	-0.243	-1.188
N8	-0.196	-1.445	-1.436
C9	0.257	-1.731	-2.785
C10	1.725	-2.115	-2.747
C11	2.633	-0.936	-2.458
C12	3.997	-1.261	-1.913
O13	2.280	0.205	-2.665
C14	-1.108	-0.709	1.204
C15	-1.520	-0.271	2.443
H16	-3.320	3.122	3.541
H17	-2.769	2.833	5.205
H18	-1.615	3.398	3.977
H19	-1.911	3.038	1.743
H20	-1.176	2.238	-0.459
H21	-0.488	0.531	-1.961
H22	0.116	-0.879	-3.458
H23	-0.322	-2.575	-3.164
H24	2.042	-2.528	-3.709
H25	1.893	-2.893	-2.000
H26	4.632	-0.381	-1.938
H27	4.452	-2.077	-2.475
H28	3.887	-1.602	-0.882
H29	-0.879	-1.750	1.033
H30	-1.626	-0.953	3.275

CC[C@@H](Cl)CO

Relaxed:
atom	x (Å)	y (Å)	z (Å)
C1	-0.660	1.447	1.458
C2	-0.565	0.816	0.078
C3	0.373	-0.373	0.012
Cl4	-0.227	-1.704	1.073
C5	0.515	-0.927	-1.391
O6	1.443	-1.982	-1.477
H7	-1.077	0.746	2.178
H8	0.322	1.753	1.814
H9	-1.299	2.327	1.432
H10	-0.192	1.552	-0.640
H11	-1.553	0.504	-0.268
H12	1.356	-0.123	0.409
H13	-0.471	-1.226	-1.759
H14	0.894	-0.132	-2.034
H15	1.141	-2.676	-0.884

161 meV higher:
atom	x (Å)	y (Å)	z (Å)
C1	-0.675	1.445	1.438
C2	-0.576	0.787	0.082
C3	0.392	-0.389	0.041
Cl4	-0.230	-1.651	1.104
C5	0.529	-0.907	-1.408
O6	1.459	-1.987	-1.500
H7	-1.081	0.739	2.151
H8	0.303	1.763	1.812
H9	-1.301	2.311	1.429
H10	-0.221	1.543	-0.631
H11	-1.527	0.492	-0.280
H12	1.360	-0.112	0.386
H13	-0.503	-1.230	-1.755
H14	0.890	-0.138	-2.062
H15	1.126	-2.631	-0.899